Bond lengths and angles (calculated, isolated molecules, atoms numbered as in the SMILES, hydrogens last)

C[S@@](=O)CC(=O)C(=O)O

bond: length (Å)
C1-S2: 1.788
S2=O3: 1.496
S2-C4: 1.819
C4-C5: 1.517
C5=O6: 1.206
C5-C7: 1.533
C7=O8: 1.199
C7-O9: 1.325

angle: value (degrees)
C1-S2-O3: 106.3
C1-S2-C4: 98.6
O3-S2-C4: 105.7
S2-C4-C5: 110.8
C4-C5-O6: 121.5
C4-C5-C7: 117.3
O6-C5-C7: 121.1
C5-C7-O8: 119.9
C5-C7-O9: 116.0
O8-C7-O9: 124.1

COc1cccc(NC(=O)CNC(C)=O)c1

bond: length (Å)
C1-O2: 1.415
O2-C3: 1.359
C3:C4: 1.395
C4:C5: 1.385
C5:C6: 1.390
C6:C7: 1.393
C7-N8: 1.405
N8-C9: 1.358
C9=O10: 1.219
C9-C11: 1.528
C11-N12: 1.451
N12-C13: 1.353
C13-C14: 1.504
C13=O15: 1.226
C7:C16: 1.397
C16:C3: 1.392

angle: value (degrees)
C1-O2-C3: 117.0
O2-C3-C4: 115.8
O2-C3-C16: 123.1
C4-C3-C16: 121.1
C3-C4-C5: 119.1
C4-C5-C6: 120.9
C5-C6-C7: 119.4
C6-C7-N8: 116.9
C6-C7-C16: 120.7
N8-C7-C16: 122.3
C7-N8-C9: 128.6
N8-C9-O10: 126.2
N8-C9-C11: 112.8
O10-C9-C11: 121.0

O=C(NCCO)Nc1ccncc1

bond: length (Å)
O1=C2: 1.216
C2-N3: 1.383
N3-C4: 1.453
C4-C5: 1.513
C5-O6: 1.426
C2-N7: 1.375
N7-C8: 1.392
C8:C9: 1.397
C9:C10: 1.384
C10:N11: 1.337
N11:C12: 1.335
C12:C13: 1.390
C13:C8: 1.394

angle: value (degrees)
O1-C2-N3: 121.3
O1-C2-N7: 125.0
N3-C2-N7: 113.7
C2-N3-C4: 125.2
N3-C4-C5: 113.9
C4-C5-O6: 108.0
C2-N7-C8: 126.6
N7-C8-C9: 117.4
N7-C8-C13: 124.9
C9-C8-C13: 117.7
C8-C9-C10: 119.2
C9-C10-N11: 124.1
C10-N11-C12: 115.8
N11-C12-C13: 125.3